# Geometry, computed (gas phase, Å, at the energy minimum)

## C1CO[C@@H](/N=N/[C@@H]2CC[C@H]3SCO[C@H]3N2)C1, C10H17N3O2S

33
C1CO[C@@H](/N=N/[C@@H]2CC[C@H]3SCO[C@H]3N2)C1
C -3.1472 -1.4259 1.8937
C -1.9479 -1.7771 2.7600
O -1.4479 -0.5125 3.1900
C -1.5327 0.3632 2.0981
N -0.2763 0.2681 1.3338
N 0.1893 1.3761 1.0473
C 1.4630 1.3063 0.2729
C 1.3277 2.2342 -0.9219
C 0.3865 1.6257 -1.9473
C 0.8359 0.2289 -2.3571
S 2.3622 0.2208 -3.3554
C 3.0270 -1.1928 -2.3959
O 1.9463 -1.7416 -1.6788
C 1.1589 -0.6850 -1.1730
N 1.9085 0.0024 -0.1389
C -2.6849 -0.1335 1.2064
H -3.3982 -2.2126 1.1859
H -4.0140 -1.2356 2.5237
H -2.1888 -2.3515 3.6498
H -1.1834 -2.3046 2.1835
H -1.6517 1.3779 2.4740
H 2.1996 1.7149 0.9682
H 2.3149 2.3729 -1.3600
H 0.9567 3.1998 -0.5825
H 0.3071 2.2641 -2.8268
H -0.6189 1.5486 -1.5225
H 0.0575 -0.2551 -2.9444
H 3.4078 -1.9575 -3.0649
H 3.8011 -0.8299 -1.7233
H 0.2515 -1.1590 -0.7937
H 1.9760 -0.6120 0.6622
H -2.3125 -0.3283 0.2010
H -3.4733 0.6109 1.1362

Rotational constants (GHz): 1.011, 0.261, 0.243

## C1CO[C@@H](NC[C@@H]2CC[C@H]3OCC[C@H]3C2)C1, C13H23NO2

39
C1CO[C@@H](NC[C@@H]2CC[C@H]3OCC[C@H]3C2)C1
C -3.8762 -0.3150 0.4394
C -2.8768 -1.2837 -0.1730
O -1.7161 -1.2283 0.6549
C -2.0089 -0.5402 1.8943
N -1.3933 0.7455 2.0119
C 0.0616 0.7670 2.0745
C 0.8361 0.3360 0.8270
C 2.3369 0.4651 1.0672
C 3.1160 -0.0386 -0.1423
C 2.7688 0.7614 -1.3919
O 3.2705 0.1382 -2.5680
C 2.3061 -0.8251 -3.0077
C 0.9831 -0.4998 -2.2969
C 1.2639 0.8527 -1.6334
C 0.4371 1.1642 -0.3899
C -3.5311 -0.4397 1.9200
H -4.9067 -0.5760 0.2100
H -3.6955 0.7009 0.0847
H -3.2732 -2.3030 -0.1702
H -2.5880 -1.0268 -1.1920
H -1.6076 -1.1656 2.6920
H -1.7379 1.3775 1.3014
H 0.3610 1.7866 2.3345
H 0.3581 0.1312 2.9133
H 0.6067 -0.7129 0.6302
H 2.6245 -0.0940 1.9604
H 2.5847 1.5158 1.2592
H 2.8684 -1.0895 -0.3140
H 4.1926 0.0104 0.0226
H 3.2307 1.7489 -1.3361
H 2.6551 -1.8321 -2.7711
H 2.2317 -0.7342 -4.0902
H 0.1466 -0.4445 -2.9912
H 0.7418 -1.2538 -1.5480
H 1.1033 1.6366 -2.3768
H 0.5623 2.2245 -0.1387
H -0.6207 1.0126 -0.6179
H -3.9493 -1.3641 2.3187
H -3.8665 0.3918 2.5328

Rotational constants (GHz): 1.034, 0.304, 0.258

## C1CO[C@@H](NC[C@H]2CC[C@@H]3OCC[C@@H]3C2)C1, C13H23NO2

39
C1CO[C@@H](NC[C@H]2CC[C@@H]3OCC[C@@H]3C2)C1
C 2.1589 2.5345 4.0236
C 2.3980 1.0397 4.1494
O 2.5478 0.5774 2.8124
C 1.8204 1.4456 1.9151
N 0.7860 0.7802 1.1880
C 1.2622 -0.3193 0.3537
C 0.1929 -0.8131 -0.6143
C -1.0542 -1.3241 0.1041
C -2.0402 -1.9146 -0.8966
C -2.4819 -0.8660 -1.9102
O -3.2014 -1.4610 -2.9854
C -2.2886 -1.7629 -4.0486
C -0.9305 -1.1736 -3.6579
C -1.3054 -0.1578 -2.5779
C -0.1938 0.2657 -1.6232
C 1.2754 2.5772 2.7839
H 3.1031 3.0480 3.8430
H 1.6889 2.9667 4.9047
H 3.2996 0.7777 4.6986
H 1.5429 0.5509 4.6299
H 2.5494 1.8045 1.1857
H 0.0834 0.4478 1.8374
H 2.1148 0.0577 -0.2168
H 1.6278 -1.1570 0.9580
H 0.6327 -1.6625 -1.1491
H -1.5340 -0.4934 0.6328
H -0.7793 -2.0690 0.8545
H -1.5667 -2.7446 -1.4278
H -2.9219 -2.3202 -0.3998
H -3.1570 -0.1558 -1.4282
H -2.6796 -1.3082 -4.9592
H -2.2472 -2.8431 -4.1947
H -0.4237 -0.7108 -4.5026
H -0.2729 -1.9428 -3.2535
H -1.7025 0.7296 -3.0772
H 0.6858 0.5702 -2.1971
H -0.5172 1.1445 -1.0615
H 0.2398 2.3534 3.0485
H 1.2880 3.5284 2.2584

Rotational constants (GHz): 1.748, 0.191, 0.189

## C1CO[C@@H]2NCC[C@H](CN[C@@H]3CCCO3)[C@@H]2C1, C13H24N2O2

41
C1CO[C@@H]2NCC[C@H](CN[C@@H]3CCCO3)[C@@H]2C1
C 1.3443 -3.2961 -1.7831
C 0.1190 -4.0880 -2.1912
O -0.8457 -4.1254 -1.1420
C -1.2763 -2.8529 -0.7202
N -2.0245 -2.2090 -1.7888
C -2.6498 -0.9723 -1.3318
C -1.5754 0.0157 -0.9096
C -0.6815 -0.5932 0.1693
C 0.4264 0.3524 0.6088
N -0.1078 1.4967 1.3413
C 0.8942 2.3100 1.9538
C 0.2936 3.4811 2.7258
C 1.3210 4.5893 2.5430
C 1.7837 4.3152 1.1219
O 1.8202 2.8965 1.0112
C -0.1231 -1.9511 -0.2797
C 0.9412 -1.8834 -1.3748
H 1.8312 -3.7991 -0.9442
H 2.0537 -3.2731 -2.6122
H 0.3629 -5.1296 -2.3883
H -0.3261 -3.6537 -3.0898
H -1.9158 -3.0593 0.1500
H -2.7327 -2.8618 -2.1026
H -3.3235 -1.1457 -0.4778
H -3.2478 -0.5652 -2.1462
H -0.9771 0.2960 -1.7796
H -2.0565 0.9209 -0.5330
H -1.3091 -0.7762 1.0493
H 1.0236 0.6645 -0.2548
H 1.0999 -0.1773 1.2883
H -0.6751 2.0726 0.7304
H 1.4878 1.6588 2.5993
H 0.0956 3.2192 3.7618
H -0.6549 3.7613 2.2621
H 2.1527 4.4612 3.2362
H 0.9093 5.5882 2.6724
H 2.7774 4.6969 0.8977
H 1.0772 4.7359 0.3977
H 0.3277 -2.4343 0.5940
H 1.8119 -1.3312 -1.0198
H 0.5484 -1.3544 -2.2448

Rotational constants (GHz): 1.175, 0.191, 0.177

## C1CO[C@@H](OC[C@@H]2NCC[C@@H]3[C@@H]4CC[C@@H]4CC[C@@H]3S2)N1, C15H26N2O2S

46
C1CO[C@@H](OC[C@@H]2NCC[C@@H]3[C@@H]4CC[C@@H]4CC[C@@H]3S2)N1
C -3.4204 -0.8144 -4.5377
C -4.1868 -1.9630 -3.9026
O -3.8968 -1.8652 -2.5018
C -3.1822 -0.6859 -2.2741
O -1.8007 -0.9389 -2.1508
C -1.4668 -1.6732 -0.9896
C 0.0352 -1.5787 -0.8224
N 0.4893 -2.4023 0.2566
C 0.0201 -2.1229 1.6095
C 0.1476 -0.6864 2.1203
C 1.5126 -0.0385 1.9060
C 1.6054 1.2289 2.7462
C 0.7124 2.4421 2.3758
C 1.9556 3.3588 2.4739
C 2.8715 2.1119 2.5644
C 3.6353 1.7837 1.2912
C 2.6834 1.4727 0.1443
C 1.8774 0.1892 0.4039
S 0.4719 0.2385 -0.7431
N -3.4121 0.1361 -3.4227
H -3.9354 -0.3972 -5.3994
H -2.4160 -1.1306 -4.8291
H -3.8723 -2.9393 -4.2640
H -5.2620 -1.8500 -4.0377
H -3.5421 -0.2363 -1.3459
H -1.9774 -1.2458 -0.1192
H -1.7582 -2.7207 -1.0930
H 0.5009 -1.9495 -1.7344
H 1.4931 -2.4926 0.2367
H 0.5871 -2.7872 2.2635
H -1.0233 -2.4343 1.6866
H -0.0609 -0.7089 3.1941
H -0.6146 -0.0531 1.6650
H 2.2736 -0.7267 2.2976
H 1.4665 0.9581 3.7943
H -0.1003 2.6600 3.0655
H 0.2996 2.3743 1.3705
H 2.1377 4.0220 1.6282
H 1.9705 3.9522 3.3859
H 3.5506 2.1148 3.4166
H 4.2884 0.9227 1.4633
H 4.2816 2.6226 1.0230
H 2.0073 2.3176 -0.0032
H 3.2259 1.3526 -0.7929
H 2.5071 -0.6444 0.0873
H -2.6793 0.8271 -3.5067

Rotational constants (GHz): 0.707, 0.146, 0.137

## C1CO[C@@H](OC[C@@H]2NCC[C@@H]3[C@H]4CC[C@@H]4CC[C@H]3S2)N1, C15H26N2O2S

46
C1CO[C@@H](OC[C@@H]2NCC[C@@H]3[C@H]4CC[C@@H]4CC[C@H]3S2)N1
C 2.4703 0.7432 -3.4275
C 1.4490 -0.3322 -3.7555
O 0.3479 0.4384 -4.2412
C 0.2788 1.5654 -3.4200
O -0.4535 1.3254 -2.2429
C -1.8399 1.1240 -2.4894
C -2.4995 0.7308 -1.1844
N -2.3015 1.7722 -0.2200
C -2.6617 1.4731 1.1625
C -1.4712 1.0565 2.0216
C -0.8735 -0.3343 1.8153
C 0.4233 -0.4643 2.5832
C 0.6743 -0.5284 4.1062
C 1.8610 -1.4799 3.7661
C 1.0889 -1.8276 2.4752
C 1.5696 -2.0877 1.0713
C 0.3123 -1.9854 0.1913
C -0.5172 -0.6889 0.3516
S -2.0023 -0.9723 -0.6636
N 1.6334 1.8892 -3.0339
H 3.0565 0.9999 -4.3091
H 3.1488 0.4598 -2.6256
H 1.7474 -1.0154 -4.5445
H 1.1482 -0.8937 -2.8677
H -0.2127 2.3491 -3.9998
H -1.9764 0.3351 -3.2284
H -2.2854 2.0560 -2.8542
H -3.5675 0.6067 -1.3790
H -1.3447 2.0950 -0.2754
H -3.4295 0.6986 1.1613
H -3.1054 2.3679 1.6032
H -0.6795 1.8010 1.8688
H -1.7548 1.1386 3.0749
H -1.5845 -1.0878 2.1721
H 1.1310 0.2730 2.1787
H -0.1207 -1.0731 4.6169
H 0.8866 0.3956 4.6389
H 2.7627 -0.9058 3.5509
H 2.0955 -2.2829 4.4608
H 0.3416 -2.5849 2.7396
H 2.3053 -1.3318 0.7811
H 2.0293 -3.0684 0.9356
H -0.3362 -2.8341 0.4318
H 0.5664 -2.0858 -0.8646
H 0.0369 0.1393 -0.0983
H 1.6525 2.0308 -2.0341

Rotational constants (GHz): 0.448, 0.220, 0.177